Reaction enthalpies from bond strengths, calculated (isolated molecules, 298.15 K, bond dissociation enthalpies in kJ/mol, ±2 kJ/mol):

C=COC(C=C)CN + hydrogen chloride, Cl → C=COC(Cl)CN + ethylene, C=C; broken C-C in C=COC(C=C)CN 411.1, Cl-H in hydrogen chloride, Cl 431.1; formed C-Cl in C=COC(Cl)CN 352.6, C-H in ethylene, C=C 462.1; ΔH 842.2 - 814.7 = 27.5 kJ/mol